Bonds broken and formed (computed, isolated molecules, 298.15 K, bond dissociation enthalpies in kcal/mol, ±0.6 kcal/mol)

Nc1ccc(NCC(=O)O)cc1 + O → O=C(O)CNO + Nc1ccccc1
Broken: N-C in Nc1ccc(NCC(=O)O)cc1 99.5, O-H in O 118.6
Formed: N-O in O=C(O)CNO 62.7, C-H in Nc1ccccc1 113.6
ΔH = 218.1 - 176.3 = 41.8 kcal/mol